# Computed enthalpies of isomers (gas phase, 298.15 K, machine-learned potential, ±0.9 kJ/mol)

## C17H18

{"isomer": "Cc1ccc([C@@H]2CC[C@H]2c2ccccc2)cc1", "delta_h_relative_to_the_lowest_isomer_listed_kj_per_mol": 0}
{"isomer": "Cc1ccc([C@@H]2CC[C@@H]2c2ccccc2)cc1", "delta_h_relative_to_the_lowest_isomer_listed_kj_per_mol": 7}

## C14H19FN4O4

{"isomer": "C[C@@](F)(OC(=O)[C@@H]1CCCC[C@@H]1CCO)c1nc(NC#N)no1", "delta_h_relative_to_the_lowest_isomer_listed_kj_per_mol": 0}
{"isomer": "C[C@@](F)(OC(=O)[C@H]1CCCC[C@H]1CCO)c1nc(NC#N)no1", "delta_h_relative_to_the_lowest_isomer_listed_kj_per_mol": 4}
{"isomer": "C[C@@](F)(OC(=O)[C@H]1CCCC[C@@H]1CCO)c1nc(NC#N)no1", "delta_h_relative_to_the_lowest_isomer_listed_kj_per_mol": 5}
{"isomer": "C[C@@](F)(OC(=O)[C@@H]1CCCC[C@H]1CCO)c1nc(NC#N)no1", "delta_h_relative_to_the_lowest_isomer_listed_kj_per_mol": 15}

## C6H12BClO3

{"isomer": "OB(O)[C@@H]1C[C@H](Cl)CCCO1", "delta_h_relative_to_the_lowest_isomer_listed_kj_per_mol": 0}
{"isomer": "OB(O)[C@@H]1C[C@@H](Cl)CCCO1", "delta_h_relative_to_the_lowest_isomer_listed_kj_per_mol": 2}

## C5H14NOPS

{"isomer": "CP(C)C[C@@H](N)[S@@](C)=O", "delta_h_relative_to_the_lowest_isomer_listed_kj_per_mol": 0}
{"isomer": "CP(C)C[C@@H](N)[S@](C)=O", "delta_h_relative_to_the_lowest_isomer_listed_kj_per_mol": 2}

## C8H18FNSSi

{"isomer": "C[Si](C)(C)[C@@]1(F)CCN[C@@H](S)C1", "delta_h_relative_to_the_lowest_isomer_listed_kj_per_mol": 0}
{"isomer": "C[Si](C)(C)[C@@]1(F)CCN[C@H](S)C1", "delta_h_relative_to_the_lowest_isomer_listed_kj_per_mol": 3}

## C13H21BN3O5P

{"isomer": "CC(=O)OB(O)O/N=C\\c1cc([C@@H](O)P(C)C)nnc1C(C)C", "delta_h_relative_to_the_lowest_isomer_listed_kj_per_mol": 0}
{"isomer": "CC(=O)OB(O)O/N=C/c1cc([C@@H](O)P(C)C)nnc1C(C)C", "delta_h_relative_to_the_lowest_isomer_listed_kj_per_mol": 2}

## C6H8O5

{"isomer": "COC(=O)[C@@H]1C[C@H](O)OC1=O", "delta_h_relative_to_the_lowest_isomer_listed_kj_per_mol": 0}
{"isomer": "COC(=O)[C@@H]1C[C@@H](O)OC1=O", "delta_h_relative_to_the_lowest_isomer_listed_kj_per_mol": 6}

## C8H12O4

{"isomer": "CO[C@@H]1CCC(=O)[C@@H](C(=O)O)C1", "delta_h_relative_to_the_lowest_isomer_listed_kj_per_mol": 0}
{"isomer": "CO[C@@H]1CCC(=O)[C@H](C(=O)O)C1", "delta_h_relative_to_the_lowest_isomer_listed_kj_per_mol": 8}